Interaction energies (calculated, isolated molecules, molecules kept rigid in the shapes that they have in contact, zero with the same shapes far apart, ±0.4 kJ/mol):

C#CC(C)=C=O and Fc1ccccc1 (fluorobenzene), C···C

distance (Å): interaction energy (kJ/mol)
- 2.96: -6.7
- 3.16: -15.7
- 3.36: -17.7
- 3.56: -16.7
- 3.76: -14.5
- 4.06: -11.0
- 4.36: -8.1
- 4.86: -4.7
- 5.36: -2.8
- 6.36: -1.3
- 7.36: -0.7
- 9.36: -0.2

C#C (acetylene) and Nc1ccccc1 (aniline), C···C

- 3.13: -8.3
- 3.33: -13.2
- 3.53: -14.3
- 3.73: -13.5
- 3.93: -11.9
- 4.23: -9.4
- 4.53: -7.2
- 5.03: -4.5
- 5.53: -2.9
- 6.53: -1.2
- 7.53: -0.6
- 9.53: -0.2

NC/C=N/CCl and Cc1ccccc1 (toluene), Cl···C

- 3.39: -22.6
- 3.59: -28.0
- 3.79: -29.3
- 3.99: -28.3
- 4.19: -26.2
- 4.49: -22.2
- 4.79: -18.2
- 5.29: -12.7
- 5.79: -8.6
- 6.79: -3.6
- 7.79: -1.4
- 9.79: -0.2

O=CNC(=O)O and F (hydrogen fluoride), O···H

- 1.26: -4.4
- 1.46: -44.7
- 1.66: -53.0
- 1.86: -48.8
- 2.06: -40.4
- 2.36: -27.6
- 2.66: -17.7
- 3.16: -7.8
- 3.66: -3.1
- 4.66: -0.2
- 5.66: 0.3
- 7.66: 0.3

C=NCC(C)C and O=c1cc[nH]c(=O)[nH]1 (uracil), N···H

- 1.48: -20.5
- 1.68: -44.0
- 1.88: -49.1
- 2.08: -46.3
- 2.28: -40.6
- 2.58: -31.3
- 2.88: -23.4
- 3.38: -14.5
- 3.88: -9.3
- 4.88: -4.3
- 5.88: -2.3
- 7.88: -0.9

N (ammonia) and c1ccncc1 (pyridine), H···N

- 1.84: -6.1
- 2.04: -16.0
- 2.24: -18.2
- 2.44: -17.1
- 2.64: -14.8
- 2.94: -11.1
- 3.24: -8.1
- 3.74: -4.8
- 4.24: -2.9
- 5.24: -1.2
- 6.24: -0.6
- 8.24: -0.2